**Geometry (calculated, gas phase, Å, at the energy minimum)**

9
CH4N2O2
N 0.082 1.007 -0.814
H 0.369 1.350 -1.712
H -0.600 0.177 2.123
O -0.101 -1.099 -1.678
H 0.378 1.500 0.008
H 0.079 -1.756 0.653
O 0.182 -0.008 1.597
C -0.072 -0.340 -0.735
N -0.318 -0.831 0.558

Structure: NC(=O)NO

9
CH4N2OS
N 0.872 0.430 0.896
N -0.464 -0.433 -0.804
H 1.688 0.301 1.463
C 0.485 -0.665 0.185
H 0.676 1.348 0.541
S -1.190 1.029 -1.177
H -0.799 -1.274 -1.243
O 0.896 -1.788 0.385
H -2.163 1.051 -0.247

Structure: NC(=O)NS

11
CH6N2OSi
N -1.810 -0.921 0.646
N 0.304 -0.426 -0.224
O -0.985 1.202 0.639
H -2.537 -0.595 1.256
H -1.532 -1.877 0.774
H 2.024 1.438 0.560
Si 1.495 0.778 -0.641
H 0.963 1.770 -1.584
H 0.356 -1.385 -0.518
C -0.842 0.018 0.385
H 2.564 -0.003 -1.293

Structure: NC(=O)N[SiH3]

18
C7H8N2O
H -0.430 3.093 -1.145
C 2.127 1.429 0.306
H 0.244 -1.923 0.749
C 0.120 2.284 -0.685
H 1.914 3.439 -0.427
C -0.516 1.059 -0.511
H 3.151 1.559 0.623
C 1.507 0.202 0.486
H -1.464 -3.338 1.145
N -1.792 -3.065 0.235
H 2.052 -0.616 0.944
O -2.328 -1.152 -0.882
N -0.375 -1.258 0.322
C 1.434 2.482 -0.283
H -2.734 -3.357 0.037
H -1.531 0.910 -0.834
C -1.564 -1.755 -0.159
C 0.185 0.008 0.080

Structure: NC(=O)Nc1ccccc1